Vibrations (calculated, isolated molecules, harmonic):

CCS(=O)(=O)[C@@H]1C[C@@H]2CCC[C@@H]2C[C@H]1C(=O)OC, C13H22O4S

Harmonic vibrations (cm^-1): 34, 48, 61, 71, 90, 107, 121, 149, 160, 164, 190, 211, 216, 226, 267, 273, 278, 307, 334, 345, 382, 429, 432, 504, 529, 531, 598, 610, 664, 724, 741, 754, 783, 794, 802, 809, 866, 894, 908, 920, 947, 966, 998, 1003, 1031, 1036, 1048, 1054, 1067, 1080, 1086, 1095, 1130, 1151, 1162, 1168, 1185, 1203, 1213, 1223, 1236, 1240, 1249, 1276, 1284, 1290, 1301, 1315, 1319, 1322, 1331, 1341, 1350, 1358, 1368, 1373, 1399, 1404, 1415, 1421, 1463, 1482, 1491, 1495, 1496, 1497, 1504, 1505, 1507, 1511, 1524, 1776, 3019, 3028, 3035, 3044, 3050, 3050, 3054, 3058, 3067, 3067, 3068, 3075, 3089, 3096, 3100, 3108, 3118, 3122, 3134, 3149, 3150, 3183
Zero-point energy: 9.415 eV
Entropy at 298.15 K (vibrations below 60 cm^-1 counted as 60): 578.1 J/(mol K)
Rotational constants (GHz): 0.485, 0.330, 0.234

CCS(=O)(=O)[C@@H]1C[C@@H]2CCC[C@H]2C[C@H]1C(=O)OC, C13H22O4S

Harmonic vibrations (cm^-1): 34, 48, 61, 68, 84, 100, 123, 142, 161, 166, 181, 208, 220, 222, 260, 274, 278, 295, 328, 342, 398, 428, 451, 489, 522, 528, 533, 586, 628, 725, 743, 755, 774, 788, 796, 813, 862, 915, 918, 932, 941, 980, 997, 1018, 1030, 1050, 1056, 1066, 1085, 1087, 1095, 1121, 1134, 1157, 1157, 1170, 1180, 1185, 1213, 1218, 1234, 1254, 1269, 1272, 1276, 1298, 1305, 1307, 1319, 1326, 1329, 1336, 1347, 1354, 1360, 1376, 1408, 1409, 1413, 1421, 1463, 1481, 1491, 1493, 1497, 1499, 1502, 1505, 1507, 1511, 1521, 1775, 2973, 2990, 3021, 3038, 3042, 3044, 3050, 3062, 3067, 3067, 3067, 3079, 3091, 3093, 3100, 3104, 3118, 3121, 3134, 3148, 3150, 3183
Zero-point energy: 9.406 eV
Entropy at 298.15 K (vibrations below 60 cm^-1 counted as 60): 581.7 J/(mol K)
Rotational constants (GHz): 0.495, 0.303, 0.216

CCS(=O)(=O)[C@@H]1C[C@H]2CCC[C@@H]2C[C@H]1C(=O)OC, C13H22O4S

Harmonic vibrations (cm^-1): 20, 37, 58, 64, 78, 95, 123, 126, 154, 172, 195, 212, 218, 238, 258, 276, 301, 310, 346, 364, 401, 457, 479, 494, 495, 536, 550, 624, 640, 676, 748, 751, 773, 794, 797, 823, 867, 875, 915, 927, 949, 964, 995, 997, 1017, 1024, 1049, 1058, 1080, 1090, 1104, 1115, 1144, 1148, 1169, 1178, 1185, 1187, 1217, 1229, 1230, 1240, 1269, 1272, 1277, 1281, 1299, 1314, 1325, 1327, 1329, 1343, 1353, 1355, 1362, 1386, 1393, 1417, 1421, 1422, 1460, 1478, 1492, 1495, 1497, 1499, 1502, 1508, 1509, 1514, 1521, 1778, 2960, 3029, 3034, 3042, 3046, 3052, 3053, 3061, 3066, 3066, 3068, 3079, 3085, 3088, 3097, 3113, 3116, 3123, 3131, 3145, 3149, 3181
Zero-point energy: 9.411 eV
Entropy at 298.15 K (vibrations below 60 cm^-1 counted as 60): 580.5 J/(mol K)
Rotational constants (GHz): 0.448, 0.334, 0.238

O=Cc1cc(=O)c2ccccc2o1, C10H6O3

Harmonic vibrations (cm^-1): 77, 104, 148, 161, 229, 279, 292, 377, 435, 459, 520, 528, 547, 577, 626, 687, 730, 766, 772, 791, 876, 890, 898, 981, 987, 1006, 1011, 1044, 1102, 1131, 1164, 1175, 1249, 1271, 1328, 1357, 1407, 1442, 1503, 1513, 1620, 1658, 1666, 1724, 1770, 2970, 3194, 3204, 3214, 3214, 3219
Zero-point energy: 3.713 eV
Entropy at 298.15 K (vibrations below 60 cm^-1 counted as 60): 409.0 J/(mol K)
Rotational constants (GHz): 1.425, 0.663, 0.453